Calculated isomers (isolated molecules, 298.15 K)

**C12H12ClFO (±1 kJ/mol)**

isomer: enthalpy above the lowest of these (kJ/mol)
C=CO[C@H](/C=C/CCl)c1ccc(F)cc1: 0
C=CO[C@H](/C=C\CCl)c1ccc(F)cc1: 8

**C9H16F2N7OP (±1.3 kJ/mol)**

CP(C)[C@H]1CCN[C@H]1NC(=O)N(c1nnn[nH]1)C(F)F: 0
CP(C)[C@H]1CCN[C@@H]1NC(=O)N(c1nnn[nH]1)C(F)F: 2

**C17H32N2O (±4 kJ/mol)**

CC[C@H]1CCCO[C@H]1CN[C@H]1CC[C@@H]2CNCC[C@H]2C1: 0
O[C@H]1C[C@@H](C[C@H]2CCCNCC2)N[C@H]2CCCCC[C@H]12: 5
C[C@H](C1CCNCC1)[C@H]1COCN[C@@H]2CCCCC[C@H]12: 60
CN(C)[C@H]1CCC[C@H]2[C@H](NO)CCC[C@@]23CCC[C@@H]3C1: 167

**C6H5F2NO2 (±2 kJ/mol)**

O=C(O)n1cccc1C(F)F: 0
CC(=O)c1nocc1C(F)F: 182
CC(=O)c1conc1C(F)F: 187